Bond lengths and angles, computed (isolated molecules, atoms numbered as in the SMILES, hydrogens last):

O=C(OC[C@H]1CCCOC1)[C@@]12CCC[C@H]1C[C@H](OC(F)(F)F)CC2

bond: length (Å)
O1=C2: 1.207
C2-O3: 1.348
O3-C4: 1.438
C4-C5: 1.514
C5-C6: 1.526
C6-C7: 1.525
C7-C8: 1.518
C8-O9: 1.417
O9-C10: 1.413
C2-C11: 1.523
C11-C12: 1.535
C12-C13: 1.544
C13-C14: 1.553
C14-C15: 1.530
C15-C16: 1.518
C16-C17: 1.524
C17-O18: 1.461
O18-C19: 1.330
C19-F20: 1.323
C19-F21: 1.342
C19-F22: 1.342
C17-C23: 1.522
C23-C24: 1.531
C10-C5: 1.523
C15-C11: 1.534
C24-C11: 1.527

angle: value (degrees)
O1-C2-O3: 122.8
O1-C2-C11: 126.8
O3-C2-C11: 110.4
C2-O3-C4: 115.7
O3-C4-C5: 111.2
C4-C5-C6: 110.6
C4-C5-C10: 111.3
C6-C5-C10: 109.4
C5-C6-C7: 110.0
C6-C7-C8: 110.1
C7-C8-O9: 111.5
C8-O9-C10: 111.3
O9-C10-C5: 111.8
C2-C11-C12: 107.9

O=C(O)NC(F)(F)F

bond: length (Å)
O1=C2: 1.198
C2-O3: 1.347
C2-N4: 1.371
N4-C5: 1.407
C5-F6: 1.329
C5-F7: 1.334
C5-F8: 1.325

angle: value (degrees)
O1-C2-O3: 125.2
O1-C2-N4: 125.6
O3-C2-N4: 109.2
C2-N4-C5: 122.1
N4-C5-F6: 112.9
N4-C5-F7: 107.4
N4-C5-F8: 112.5
F6-C5-F7: 108.1
F6-C5-F8: 107.4
F7-C5-F8: 108.4

C[S@](=O)C(=S)CC=O

bond: length (Å)
C1-S2: 1.802
S2=O3: 1.482
S2-C4: 1.820
C4=S5: 1.609
C4-C6: 1.495
C6-C7: 1.517
C7=O8: 1.205

angle: value (degrees)
C1-S2-O3: 107.6
C1-S2-C4: 96.6
O3-S2-C4: 107.0
S2-C4-S5: 120.8
S2-C4-C6: 111.6
S5-C4-C6: 127.5
C4-C6-C7: 111.4
C6-C7-O8: 123.3

C[C@](Cl)(CC(F)(F)F)OCCc1csnc1C#N

bond: length (Å)
C1-C2: 1.511
C2-Cl3: 1.842
C2-C4: 1.531
C4-C5: 1.511
C5-F6: 1.338
C5-F7: 1.337
C5-F8: 1.338
C2-O9: 1.380
O9-C10: 1.426
C10-C11: 1.520
C11-C12: 1.497
C12:C13: 1.370
C13:S14: 1.697
S14:N15: 1.633
N15:C16: 1.323
C16-C17: 1.435
C17#N18: 1.158
C16:C12: 1.423

angle: value (degrees)
C1-C2-Cl3: 106.8
C1-C2-C4: 115.0
C1-C2-O9: 106.7
Cl3-C2-C4: 104.0
Cl3-C2-O9: 109.5
C4-C2-O9: 114.4
C2-C4-C5: 116.0
C4-C5-F6: 109.5
C4-C5-F7: 113.1
C4-C5-F8: 112.6
F6-C5-F7: 107.2
F6-C5-F8: 107.0
F7-C5-F8: 107.2
C2-O9-C10: 118.0

N#Cc1cc(OC(=O)N2CNc3ccnnc32)ccn1

bond: length (Å)
N1#C2: 1.157
C2-C3: 1.444
C3:C4: 1.394
C4:C5: 1.387
C5-O6: 1.375
O6-C7: 1.348
C7=O8: 1.205
C7-N9: 1.364
N9-C10: 1.463
C10-N11: 1.462
N11-C12: 1.377
C12:C13: 1.367
C13:C14: 1.408
C14:N15: 1.321
N15:N16: 1.358
N16:C17: 1.303
C5:C18: 1.386
C18:C19: 1.388
C19:N20: 1.333
N20:C3: 1.335
C17-N9: 1.407
C17:C12: 1.411

angle: value (degrees)
N1-C2-C3: 178.0
C2-C3-C4: 118.3
C2-C3-N20: 116.4
C4-C3-N20: 125.3
C3-C4-C5: 116.5
C4-C5-O6: 124.9
C4-C5-C18: 119.9
O6-C5-C18: 115.1
C5-O6-C7: 120.8
O6-C7-O8: 126.7
O6-C7-N9: 110.6
O8-C7-N9: 122.7
C7-N9-C10: 117.8
C7-N9-C17: 132.0

C/N=C/C=C\C(C)(C)C

bond: length (Å)
C1-N2: 1.448
N2=C3: 1.275
C3-C4: 1.458
C4=C5: 1.343
C5-C6: 1.517
C6-C7: 1.530
C6-C8: 1.532
C6-C9: 1.532

angle: value (degrees)
C1-N2-C3: 116.9
N2-C3-C4: 120.0
C3-C4-C5: 127.7
C4-C5-C6: 129.8
C5-C6-C7: 107.9
C5-C6-C8: 111.2
C5-C6-C9: 111.2
C7-C6-C8: 108.1
C7-C6-C9: 108.2
C8-C6-C9: 110.2